## Vibrations, computed (gas phase, harmonic)

### CC(C)CC(N)N, C5H14N2

Vibrational wavenumbers, cm⁻¹: 43, 117, 177, 235, 248, 252, 274, 325, 354, 413, 453, 494, 516, 832, 851, 866, 893, 930, 958, 978, 993, 1053, 1073, 1096, 1163, 1206, 1230, 1262, 1309, 1320, 1366, 1385, 1405, 1408, 1421, 1463, 1481, 1495, 1501, 1511, 1519, 1650, 1663, 3006, 3011, 3022, 3025, 3050, 3062, 3093, 3100, 3108, 3116, 3483, 3488, 3574, 3575
Zero-point energy: 514 kJ/mol
Entropy at 298.15 K (vibrations below 60 cm^-1 counted as 60): 384.2 J/(mol K)
Rotational constants (GHz): 4.334, 1.415, 1.327

### C[C@@H](N)B(O)O, C2H8BNO2

Vibrational wavenumbers, cm⁻¹: 79, 198, 226, 277, 292, 370, 428, 474, 576, 650, 739, 765, 891, 934, 1006, 1026, 1075, 1106, 1116, 1198, 1294, 1368, 1409, 1428, 1451, 1503, 1509, 1662, 3015, 3026, 3095, 3119, 3486, 3570, 3735, 3854
Zero-point energy: 311 kJ/mol
Entropy at 298.15 K (vibrations below 60 cm^-1 counted as 60): 343.4 J/(mol K)
Rotational constants (GHz): 4.638, 3.049, 1.951

### C[C@@H](N)Br, C2H6BrN

Vibrational wavenumbers, cm⁻¹: 250, 283, 286, 371, 460, 526, 803, 928, 1011, 1046, 1191, 1226, 1302, 1408, 1447, 1495, 1497, 1675, 3048, 3121, 3146, 3157, 3531, 3625
Zero-point energy: 220 kJ/mol
Entropy at 298.15 K (vibrations below 60 cm^-1 counted as 60): 311.2 J/(mol K)
Rotational constants (GHz): 8.592, 2.827, 2.270

### C[C@@H](N)C(N)=O, C3H8N2O

Vibrational wavenumbers, cm⁻¹: 67, 207, 236, 267, 325, 346, 411, 523, 559, 666, 760, 796, 880, 956, 1029, 1064, 1116, 1157, 1254, 1353, 1368, 1403, 1410, 1504, 1508, 1592, 1663, 1767, 3037, 3041, 3115, 3147, 3510, 3591, 3595, 3740
Zero-point energy: 317 kJ/mol
Entropy at 298.15 K (vibrations below 60 cm^-1 counted as 60): 341.8 J/(mol K)
Rotational constants (GHz): 4.982, 3.151, 2.316

### C[C@@H](N)[C@H]1CO1, C4H9NO

Vibrational wavenumbers, cm⁻¹: 93, 208, 230, 281, 329, 350, 500, 515, 800, 862, 868, 918, 962, 995, 1046, 1098, 1147, 1159, 1170, 1206, 1271, 1287, 1346, 1377, 1417, 1467, 1501, 1510, 1538, 1657, 2979, 3039, 3112, 3116, 3125, 3136, 3206, 3501, 3588
Zero-point energy: 346 kJ/mol
Entropy at 298.15 K (vibrations below 60 cm^-1 counted as 60): 335.0 J/(mol K)
Rotational constants (GHz): 6.347, 2.710, 2.080

### C[C@@H](N)CC(=O)O, C4H9NO2

Vibrational wavenumbers, cm⁻¹: 53, 114, 183, 244, 326, 334, 365, 453, 486, 538, 647, 665, 858, 875, 912, 936, 996, 1045, 1116, 1149, 1203, 1242, 1279, 1303, 1382, 1394, 1417, 1447, 1453, 1500, 1509, 1659, 1810, 2988, 3036, 3052, 3100, 3113, 3122, 3504, 3588, 3770
Zero-point energy: 360 kJ/mol
Entropy at 298.15 K (vibrations below 60 cm^-1 counted as 60): 363.1 J/(mol K)
Rotational constants (GHz): 5.285, 1.608, 1.349